Conformers, computed (isolated molecules, atoms numbered as in the SMILES, hydrogens last, ±0.4 kJ/mol)

**CC(=S)OCc1ccccc1**

conformer  shape                                                  relative energy (kJ/mol)
1          C1-C2-O4-C5 180°; C2-O4-C5-C6 177°; O4-C5-C6-C7 89°    0.00
2          C1-C2-O4-C5 -177°; C2-O4-C5-C6 82°; O4-C5-C6-C7 57°    0.80
3          C1-C2-O4-C5 13°; C2-O4-C5-C6 74°; O4-C5-C6-C7 -151°    28.00
4          C1-C2-O4-C5 -2°; C2-O4-C5-C6 -177°; O4-C5-C6-C7 -146°  33.21

**CC(=O)c1nccc(-c2ccc(N)cc2)n1**

conformer  shape                                                       relative energy (kJ/mol)
1          C1-C2-C4-N5 2°; C7-C8-C9-C10 3°; C11-C12-N13-H24 25°        0.00
2          C1-C2-C4-N5 -178°; C7-C8-C9-C10 -163°; C11-C12-N13-H24 25°  2.78

**COC(=O)C(=O)C(=O)C(C)C**

conformer  shape                                                                  relative energy (kJ/mol)
1          C1-O2-C3-O4 -1°; O2-C3-C5-O6 66°; C3-C5-C7-O8 26°; C5-C7-C9-C10 -166°  0.00
2          C1-O2-C3-O4 -1°; O2-C3-C5-O6 73°; C3-C5-C7-O8 21°; C5-C7-C9-C10 -164°  0.13
3          C1-O2-C3-O4 -2°; O2-C3-C5-O6 102°; C3-C5-C7-O8 -6°; C5-C7-C9-C10 163°  1.31
4          C1-O2-C3-O4 1°; O2-C3-C5-O6 -52°; C3-C5-C7-O8 -39°; C5-C7-C9-C10 79°   6.77

**CCOc1c(C(=O)[C@@H](C#N)[C@@H](C)Oc2cc(N)ns2)cnnc1O**

conformer  shape                                                                                        relative energy (kJ/mol)
1          C1-C2-O3-C4 63°; C2-O3-C4-C5 -161°; C4-C5-C6-O7 -142°; C5-C6-C8-C9 38°; C6-C8-C11-C12 172°   0.00
2          C1-C2-O3-C4 62°; C2-O3-C4-C5 -161°; C4-C5-C6-O7 -143°; C5-C6-C8-C9 41°; C6-C8-C11-C12 171°   0.04
3          C1-C2-O3-C4 127°; C2-O3-C4-C5 135°; C4-C5-C6-O7 153°; C5-C6-C8-C9 165°; C6-C8-C11-C12 -53°   4.44
4          C1-C2-O3-C4 127°; C2-O3-C4-C5 134°; C4-C5-C6-O7 153°; C5-C6-C8-C9 165°; C6-C8-C11-C12 -54°   4.48
5          C1-C2-O3-C4 121°; C2-O3-C4-C5 141°; C4-C5-C6-O7 151°; C5-C6-C8-C9 -178°; C6-C8-C11-C12 175°  4.53